## Conformers of NS(=O)(=O)[C@]12[C@H](C(F)(F)F)[C@H]1CC[C@@H]2OC(F)(F)F (calculated, gas phase, atoms numbered as in the SMILES, hydrogens last, machine-learned potential, ±0.4 kJ/mol)

conformer: shape | relative energy (kJ/mol)
1: H20-N1-S2-O3 108°; N1-S2-C5-C6 136°; C5-C6-C7-F8 -62°; C13-C14-O15-C16 96°; C14-O15-C16-F17 59° | 0.0
2: H20-N1-S2-O3 118°; N1-S2-C5-C6 -80°; C5-C6-C7-F8 53°; C13-C14-O15-C16 118°; C14-O15-C16-F17 -61° | 3.2
3: H20-N1-S2-O3 144°; N1-S2-C5-C6 24°; C5-C6-C7-F8 56°; C13-C14-O15-C16 99°; C14-O15-C16-F17 -176° | 12.1
4: H20-N1-S2-O3 -134°; N1-S2-C5-C6 -90°; C5-C6-C7-F8 52°; C13-C14-O15-C16 118°; C14-O15-C16-F17 -61° | 14.6